# Bond strengths (computed, gas phase, 298.15 K, machine-learned potential, ±0.6 kcal/mol)

## CC(=O)Nc1nc2ccc(N)cc2[nH]1

bond: radicals formed | bond dissociation enthalpy (kcal/mol)
- C-N: CC([NH])=O + Nc1ccc2n[c][nH]c2c1 | 120.9
- C-H: CC(=O)Nc1nc2ccc(N)[c]c2[nH]1 + [H] | 114.4
- C-H: CC(=O)Nc1nc2[c]cc(N)cc2[nH]1 + [H] | 114.3
- C-H: CC(=O)Nc1nc2c[c]c(N)cc2[nH]1 + [H] | 113.5
- C-N: CC(=O)Nc1nc2cc[c]cc2[nH]1 + [NH2] | 103.1
- C-H: [CH2]C(=O)Nc1nc2ccc(N)cc2[nH]1 + [H] | 97.6
- C-C: [CH3] + Nc1ccc2nc(N[C]=O)[nH]c2c1 | 91.2
- N-H: CC(=O)[N]c1nc2ccc(N)cc2[nH]1 + [H] | 89.9
- N-H: CC(=O)NC1=Nc2ccc(N)cc2[N]1 + [H] | 88.4
- N-H: CC(=O)Nc1nc2ccc([NH])cc2[nH]1 + [H] | 87.7
- C-N: C[C]=O + [NH]c1nc2ccc(N)cc2[nH]1 | 79.5

## CC(=O)Nc1nc2ccc(OC(C)=O)cc2[nH]1

- C-N: CC([NH])=O + CC(=O)Oc1ccc2n[c][nH]c2c1 | 121.3
- C-H: CC(=O)Nc1nc2[c]cc(OC(C)=O)cc2[nH]1 + [H] | 114.7
- C-H: CC(=O)Nc1nc2c[c]c(OC(C)=O)cc2[nH]1 + [H] | 114.5
- C-H: CC(=O)Nc1nc2ccc(OC(C)=O)[c]c2[nH]1 + [H] | 114.2
- C-O: CC(=O)Nc1nc2cc[c]cc2[nH]1 + CC([O])=O | 99.9
- C-H: [CH2]C(=O)Oc1ccc2nc(NC(C)=O)[nH]c2c1 + [H] | 98.7
- C-H: [CH2]C(=O)Nc1nc2ccc(OC(C)=O)cc2[nH]1 + [H] | 97.8
- N-H: CC(=O)[N]c1nc2ccc(OC(C)=O)cc2[nH]1 + [H] | 95.0
- N-H: CC(=O)NC1=Nc2ccc(OC(C)=O)cc2[N]1 + [H] | 94.9
- C-C: CC(=O)Nc1nc2ccc(O[C]=O)cc2[nH]1 + [CH3] | 93.3
- C-C: [CH3] + CC(=O)Oc1ccc2nc(N[C]=O)[nH]c2c1 | 91.6
- C-N: C[C]=O + CC(=O)Oc1ccc2nc([NH])[nH]c2c1 | 82.7
- C-O: CC(=O)Nc1nc2ccc([O])cc2[nH]1 + C[C]=O | 71.9

## CC(=O)Nc1nc2ccc(S(C)(=O)=O)cc2[nH]1

- C-N: CC([NH])=O + CS(=O)(=O)c1ccc2n[c][nH]c2c1 | 122.3
- C-H: CC(=O)Nc1nc2ccc(S(C)(=O)=O)[c]c2[nH]1 + [H] | 115.7
- C-H: CC(=O)Nc1nc2[c]cc(S(C)(=O)=O)cc2[nH]1 + [H] | 115.0
- C-H: CC(=O)Nc1nc2c[c]c(S(C)(=O)=O)cc2[nH]1 + [H] | 114.6
- C-H: [CH2]S(=O)(=O)c1ccc2nc(NC(C)=O)[nH]c2c1 + [H] | 104.0
- N-H: CC(=O)NC1=Nc2ccc(S(C)(=O)=O)cc2[N]1 + [H] | 98.9
- N-H: CC(=O)[N]c1nc2ccc(S(C)(=O)=O)cc2[nH]1 + [H] | 98.9
- C-H: [CH2]C(=O)Nc1nc2ccc(S(C)(=O)=O)cc2[nH]1 + [H] | 97.9
- C-C: [CH3] + CS(=O)(=O)c1ccc2nc(N[C]=O)[nH]c2c1 | 92.2
- C-N: C[C]=O + CS(=O)(=O)c1ccc2nc([NH])[nH]c2c1 | 85.4
- C-S: CC(=O)Nc1nc2cc[c]cc2[nH]1 + C[S](=O)=O | 85.0
- C-S: CC(=O)Nc1nc2ccc([S](=O)=O)cc2[nH]1 + [CH3] | 71.5